**Calculated bond lengths and angles (isolated molecules, atoms numbered as in the SMILES, hydrogens last)**

NCc1cc(C(N)=O)no1:

bond	length (Å)
N1-C2	1.458
C2-C3	1.492
C3:C4	1.356
C4:C5	1.417
C5-C6	1.491
C6-N7	1.350
C6=O8	1.216
C5:N9	1.310
N9:O10	1.383
O10:C3	1.352

angle	value (degrees)
N1-C2-C3	115.0
C2-C3-C4	134.2
C2-C3-O10	116.1
C4-C3-O10	109.7
C3-C4-C5	103.5
C4-C5-C6	126.8
C4-C5-N9	112.1
C6-C5-N9	121.1
C5-C6-N7	114.7
C5-C6-O8	120.6
N7-C6-O8	124.7
C5-N9-O10	105.6
N9-O10-C3	109.1

C/N=C(\O)CO:

bond	length (Å)
C1-N2	1.453
N2=C3	1.264
C3-O4	1.353
C3-C5	1.500
C5-O6	1.400

angle	value (degrees)
C1-N2-C3	118.3
N2-C3-O4	127.6
N2-C3-C5	120.4
O4-C3-C5	112.0
C3-C5-O6	111.3

COC(=O)C[C@H](F)c1ccc(C#N)cc1:

bond	length (Å)
C1-O2	1.435
O2-C3	1.336
C3=O4	1.206
C3-C5	1.505
C5-C6	1.520
C6-F7	1.391
C6-C8	1.504
C8:C9	1.393
C9:C10	1.388
C10:C11	1.395
C11-C12	1.435
C12#N13	1.158
C11:C14	1.396
C14:C15	1.386
C15:C8	1.394

angle	value (degrees)
C1-O2-C3	114.5
O2-C3-O4	123.9
O2-C3-C5	111.4
O4-C3-C5	124.7
C3-C5-C6	111.9
C5-C6-F7	106.8
C5-C6-C8	112.8
F7-C6-C8	109.2
C6-C8-C9	120.2
C6-C8-C15	120.0
C9-C8-C15	119.8
C8-C9-C10	120.3
C9-C10-C11	119.7
C10-C11-C12	119.8

CCSSCc1ccc(C)cc1:

bond	length (Å)
C1-C2	1.515
C2-S3	1.820
S3-S4	2.029
S4-C5	1.830
C5-C6	1.494
C6:C7	1.392
C7:C8	1.392
C8:C9	1.393
C9-C10	1.502
C9:C11	1.397
C11:C12	1.387
C12:C6	1.396

angle	value (degrees)
C1-C2-S3	113.6
C2-S3-S4	104.1
S3-S4-C5	103.2
S4-C5-C6	112.9
C5-C6-C7	120.5
C5-C6-C12	120.8
C7-C6-C12	118.5
C6-C7-C8	120.6
C7-C8-C9	121.0
C8-C9-C10	121.0
C8-C9-C11	118.1
C10-C9-C11	120.8
C9-C11-C12	121.0
C11-C12-C6	120.7

C=C[C@H](O)C(=O)OCC(C)(C)C:

bond	length (Å)
C1=C2	1.329
C2-C3	1.508
C3-O4	1.399
C3-C5	1.521
C5=O6	1.206
C5-O7	1.331
O7-C8	1.444
C8-C9	1.523
C9-C10	1.526
C9-C11	1.527
C9-C12	1.527

angle	value (degrees)
C1-C2-C3	123.2
C2-C3-O4	112.8
C2-C3-C5	109.2
O4-C3-C5	109.2
C3-C5-O6	122.3
C3-C5-O7	111.7
O6-C5-O7	125.9
C5-O7-C8	117.3
O7-C8-C9	111.2
C8-C9-C10	110.0
C8-C9-C11	106.8
C8-C9-C12	110.4
C10-C9-C11	109.8
C10-C9-C12	110.0